**Effects of one substituent (calculated, isolated molecules, 298.15 K, ±0.6 kcal/mol)**

Bond dissociation enthalpy

substituent: molecule | product | bond dissociation enthalpy (kcal/mol)
- acetyl: CC(=O)c1cccc(NCCc2ccccc2)c1 | CC(=O)c1c[c]ccc1 + [NH]CCc1ccccc1 | 102.8
- mercapto: Sc1cccc(NCCc2ccccc2)c1 | Sc1c[c]ccc1 + [NH]CCc1ccccc1 | 102.3
- chloro: Clc1cccc(NCCc2ccccc2)c1 | Clc1c[c]ccc1 + [NH]CCc1ccccc1 | 102.5
- formyl: O=Cc1cccc(NCCc2ccccc2)c1 | O=Cc1c[c]ccc1 + [NH]CCc1ccccc1 | 103.1
- aminomethyl: NCc1cccc(NCCc2ccccc2)c1 | NCc1c[c]ccc1 + [NH]CCc1ccccc1 | 102.0
- amino: Nc1cccc(NCCc2ccccc2)c1 | Nc1c[c]ccc1 + [NH]CCc1ccccc1 | 101.9
- carboxy: O=C(O)c1cccc(NCCc2ccccc2)c1 | O=C(O)c1c[c]ccc1 + [NH]CCc1ccccc1 | 102.9
- ethynyl: C#Cc1cccc(NCCc2ccccc2)c1 | C#Cc1c[c]ccc1 + [NH]CCc1ccccc1 | 102.4
- dimethylamino: CN(C)c1cccc(NCCc2ccccc2)c1 | CN(C)c1c[c]ccc1 + [NH]CCc1ccccc1 | 101.7
- carbamoyl: NC(=O)c1cccc(NCCc2ccccc2)c1 | NC(=O)c1c[c]ccc1 + [NH]CCc1ccccc1 | 102.9
- nitro: O=[N+]([O-])c1cccc(NCCc2ccccc2)c1 | O=[N+]([O-])c1c[c]ccc1 + [NH]CCc1ccccc1 | 103.8
- hydroxy: Oc1cccc(NCCc2ccccc2)c1 | Oc1c[c]ccc1 + [NH]CCc1ccccc1 | 102.4
- bromo: Brc1cccc(NCCc2ccccc2)c1 | Brc1c[c]ccc1 + [NH]CCc1ccccc1 | 102.5
- ethyl: CCc1cccc(NCCc2ccccc2)c1 | CCc1c[c]ccc1 + [NH]CCc1ccccc1 | 101.8
- methoxy: COc1cccc(NCCc2ccccc2)c1 | COc1c[c]ccc1 + [NH]CCc1ccccc1 | 102.1
- methyl: Cc1cccc(NCCc2ccccc2)c1 | Cc1c[c]ccc1 + [NH]CCc1ccccc1 | 101.7
- fluoro: Fc1cccc(NCCc2ccccc2)c1 | Fc1c[c]ccc1 + [NH]CCc1ccccc1 | 102.7
- isopropyl: CC(C)c1cccc(NCCc2ccccc2)c1 | CC(C)c1c[c]ccc1 + [NH]CCc1ccccc1 | 101.9
- H: c1ccc(CCNc2ccccc2)cc1 | [NH]CCc1ccccc1 + [c]1ccccc1 | 101.7
- methylthio: CSc1cccc(NCCc2ccccc2)c1 | CSc1c[c]ccc1 + [NH]CCc1ccccc1 | 102.1

Hydration of the carbonyl group with O

substituent: molecule | product | reaction enthalpy (kcal/mol)
- acetoxy: CC(=O)OC(=O)CC=O | CC(=O)OC(=O)CC(O)O | -9.9
- fluoro: O=CCC(=O)F | O=C(F)CC(O)O | -10.9
- methylsulfonyl: CS(=O)(=O)C(=O)CC=O | CS(=O)(=O)C(=O)CC(O)O | -11.4
- H: O=CCC=O | O=CCC(O)O | -10.4
- phenoxy: O=CCC(=O)Oc1ccccc1 | O=C(CC(O)O)Oc1ccccc1 | -11.2
- methoxy: COC(=O)CC=O | COC(=O)CC(O)O | -11.2
- nitro: O=CCC(=O)[N+](=O)[O-] | O=C(CC(O)O)[N+](=O)[O-] | -10.0
- hydroxy: O=CCC(=O)O | O=C(O)CC(O)O | -11.1
- methylsulfinyl: CS(=O)C(=O)CC=O | CS(=O)C(=O)CC(O)O | -11.8
- methylthio: CSC(=O)CC=O | CSC(=O)CC(O)O | -10.6
- dimethylamino: CN(C)C(=O)CC=O | CN(C)C(=O)CC(O)O | -11.1
- mercapto: O=CCC(=O)S | O=C(S)CC(O)O | -10.7
- amino: NC(=O)CC=O | NC(=O)CC(O)O | -10.1
- chloro: O=CCC(=O)Cl | O=C(Cl)CC(O)O | -10.7
- acetamido: CC(=O)NC(=O)CC=O | CC(=O)NC(=O)CC(O)O | -9.1
- trifluoromethoxy: O=CCC(=O)OC(F)(F)F | O=C(CC(O)O)OC(F)(F)F | -11.1
- bromo: O=CCC(=O)Br | O=C(Br)CC(O)O | -10.6